Calculated conformers (gas phase, atoms numbered as in the SMILES, hydrogens last, ±0.1 kcal/mol)

N#C/C=C\CC(N)=O

conformer: shape, relative energy (kcal/mol)
1: C3-C4-C5-C6 94°; C4-C5-C6-N7 -93°; C5-C6-N7-H13 5°, 0.00
2: C3-C4-C5-C6 -135°; C4-C5-C6-N7 144°; C5-C6-N7-H13 -8°, 0.41
3: C3-C4-C5-C6 -130°; C4-C5-C6-N7 137°; C5-C6-N7-H13 -7°, 0.41

CN[C@H]1C[C@H](B(O)O[Si](C)(C)CCCO)[C@@H]1NC(C)=O

1: C1-N2-C3-C4 -172°; C4-C5-B6-O7 -84°; C5-B6-O7-H29 176°; C5-B6-O8-Si9 6°; B6-O8-Si9-C10 -62°; hydrogen bond N17-H···O7 2.13 Å, 0.00
2: C1-N2-C3-C4 -175°; C4-C5-B6-O7 63°; C5-B6-O7-H29 -1°; C5-B6-O8-Si9 -179°; B6-O8-Si9-C10 180°; hydrogen bond N17-H···O8 2.03 Å, 1.49
3: C1-N2-C3-C4 178°; C4-C5-B6-O7 -174°; C5-B6-O7-H29 6°; C5-B6-O8-Si9 -179°; B6-O8-Si9-C10 169°, 3.01
4: C1-N2-C3-C4 -178°; C4-C5-B6-O7 -16°; C5-B6-O7-H29 7°; C5-B6-O8-Si9 -26°; B6-O8-Si9-C10 135°, 4.18
5: C1-N2-C3-C4 80°; C4-C5-B6-O7 66°; C5-B6-O7-H29 -179°; C5-B6-O8-Si9 172°; B6-O8-Si9-C10 -117°; hydrogen bond N17-H···O8 1.99 Å, 7.45

OB(O)c1cc(CCn2ccc3c2CCS3)ccn1

1: H20-O1-B2-O3 0°; O1-B2-O3-H21 180°; O1-B2-C4-C5 1°; C5-C6-C7-C8 -93°; C6-C7-C8-N9 -60°; hydrogen bond O3-H···N19 2.23 Å, 0.00
2: H20-O1-B2-O3 180°; O1-B2-O3-H21 0°; O1-B2-C4-C5 -180°; C5-C6-C7-C8 -93°; C6-C7-C8-N9 -58°; hydrogen bond O1-H···N19 2.23 Å, 0.12
3: H20-O1-B2-O3 177°; O1-B2-O3-H21 -173°; O1-B2-C4-C5 -171°; C5-C6-C7-C8 -71°; C6-C7-C8-N9 60°; hydrogen bond O1-H···N19 2.24 Å, 3.02
4: H20-O1-B2-O3 0°; O1-B2-O3-H21 -180°; O1-B2-C4-C5 -1°; C5-C6-C7-C8 94°; C6-C7-C8-N9 -178°; hydrogen bond O3-H···N19 2.23 Å, 3.41

CSC[C@H](C)C(=O)O

1: C1-S2-C3-C4 71°; S2-C3-C4-C5 -179°; C3-C4-C6-O7 51°; C4-C6-O8-H18 -179°, 0.00
2: C1-S2-C3-C4 60°; S2-C3-C4-C5 173°; C3-C4-C6-O7 -121°; C4-C6-O8-H18 -178°, 0.14
3: C1-S2-C3-C4 -72°; S2-C3-C4-C5 -65°; C3-C4-C6-O7 21°; C4-C6-O8-H18 -177°, 0.29
4: C1-S2-C3-C4 -178°; S2-C3-C4-C5 -66°; C3-C4-C6-O7 16°; C4-C6-O8-H18 -178°, 0.71
5: C1-S2-C3-C4 -165°; S2-C3-C4-C5 -170°; C3-C4-C6-O7 47°; C4-C6-O8-H18 -178°, 0.71

c1ccc(CNc2ccc3ncccc3c2)cc1

1: C3-C4-C5-N6 156°; C4-C5-N6-C7 -79°; C5-N6-C7-C8 -165°, 0.00
2: C3-C4-C5-N6 75°; C4-C5-N6-C7 174°; C5-N6-C7-C8 -166°, 0.35
3: C3-C4-C5-N6 -19°; C4-C5-N6-C7 -64°; C5-N6-C7-C8 172°, 0.44
4: C3-C4-C5-N6 -89°; C4-C5-N6-C7 -167°; C5-N6-C7-C8 164°, 0.49

O=C(Nc1ccsc1)c1cccnn1

1: O1-C2-N3-C4 0°; C2-N3-C4-C5 -180°; O1-C2-C9-C10 0°, 0.00
2: O1-C2-N3-C4 0°; C2-N3-C4-C5 0°; O1-C2-C9-C10 0°; hydrogen bond N3-H···N14 2.12 Å, 1.09